Proton affinity by substituent (computed, isolated molecules, 298.15 K, machine-learned potential, ±0.5 kcal/mol)

{"substituent": "fluoro", "molecule": "NCc1ccc(F)nn1", "product": "NCc1ccc(F)[nH+]n1", "proton_affinity_kcal_per_mol": 215.2}
{"substituent": "ethynyl", "molecule": "C#Cc1ccc(CN)nn1", "product": "C#Cc1ccc(CN)n[nH+]1", "proton_affinity_kcal_per_mol": 225.4}
{"substituent": "methoxycarbonyl", "molecule": "COC(=O)c1ccc(CN)nn1", "product": "COC(=O)c1ccc(CN)n[nH+]1", "proton_affinity_kcal_per_mol": 226.9}
{"substituent": "hydroxymethyl", "molecule": "NCc1ccc(CO)nn1", "product": "NCc1ccc(CO)[nH+]n1", "proton_affinity_kcal_per_mol": 229.9}
{"substituent": "cyclopropyl", "molecule": "NCc1ccc(C2CC2)nn1", "product": "NCc1ccc(C2CC2)[nH+]n1", "proton_affinity_kcal_per_mol": 230.0}
{"substituent": "ethyl", "molecule": "CCc1ccc(CN)nn1", "product": "CCc1ccc(CN)n[nH+]1", "proton_affinity_kcal_per_mol": 230.4}
{"substituent": "benzyl", "molecule": "NCc1ccc(Cc2ccccc2)nn1", "product": "NCc1ccc(Cc2ccccc2)[nH+]n1", "proton_affinity_kcal_per_mol": 234.2}
{"substituent": "dimethylamino", "molecule": "CN(C)c1ccc(CN)nn1", "product": "CN(C)c1ccc(CN)n[nH+]1", "proton_affinity_kcal_per_mol": 237.7}